# Proton affinities, computed (gas phase, 298.15 K, ±0.5 kcal/mol)

## C=Cc1cc(CC)cc(CC)n1

ion formed: atom | proton affinity (kcal/mol)
- C=Cc1cc(CC)cc(CC)[nH+]1: N | 233.5

## O=C(O)C1COC(Cc2ccccc2)C1

- OC(=[OH+])C1COC(Cc2ccccc2)C1: O | 207.6
- O=C(O)C1C[OH+]C(Cc2ccccc2)C1: O | 207.3

## O=C(O)C1CC(=O)N(S)C1

- O=C(O)C1CC(=[OH+])N(S)C1: O | 209.1
- O=C1CC(C(O)=[OH+])CN1S: O | 191.0